# Electron affinities of radicals, computed (gas phase, 298.15 K, ±2 kJ/mol)

| radical | anion | electron affinity (kJ/mol) |
| --- | --- | --- |
| COc1ccc2ccc([NH])nc2c1 | COc1ccc2ccc([NH-])nc2c1 | 224.0 |
| COc1ccc2ccc([N]C(C)=O)nc2c1 | COc1ccc2ccc([N-]C(C)=O)nc2c1 | 291.3 |
| [CH2]C(=O)Nc1ccc2ccc(OC)cc2n1 | [CH2-]C(=O)Nc1ccc2ccc(OC)cc2n1 | 209.5 |
| COc1ccc2ccc([O])cc2n1 | COc1ccc2ccc([O-])cc2n1 | 252.2 |
| COc1ccc2ccc([O])nc2c1 | COc1ccc2ccc([O-])nc2c1 | 282.4 |
| [CH2]C(=O)Oc1ccc2ccc(OC)nc2c1 | [CH2-]C(=O)Oc1ccc2ccc(OC)nc2c1 | 224.7 |
| [CH2]S(=O)(=O)c1ccc2ccc(OC)cc2n1 | [CH2-]S(=O)(=O)c1ccc2ccc(OC)cc2n1 | 234.9 |
| COc1ccc2ccc([S])nc2c1 | COc1ccc2ccc([S-])nc2c1 | 268.7 |